Calculated proton affinities (isolated molecules, 298.15 K, ±0.6 kcal/mol)

CC(C=O)Oc1cc(N)n[nH]1:

ion formed	atom	proton affinity (kcal/mol)
CC(C=O)Oc1cc(N)[nH+][nH]1	N	228.7
CC(C=O)Oc1cc([NH3+])n[nH]1	N	213.4
CC(C=[OH+])Oc1cc(N)n[nH]1	O	187.7
CC(C=O)[OH+]c1cc(N)n[nH]1	O	185.2

CC(CB(O)O)c1c[nH]c(C(=O)CO)c1Cl:

ion formed	atom	proton affinity (kcal/mol)
CC(CB(O)O)c1c[nH]c(C(=[OH+])CO)c1Cl	O	216.3
CC(CB(O)[OH2+])c1c[nH]c(C(=O)CO)c1Cl	O	181.1

CC(CB(O)O)n1ncc(P(C)COc2cncn2C(F)(F)F)n1:

ion formed	atom	proton affinity (kcal/mol)
CC(CB(O)O)n1ncc(P(C)COc2c[nH+]cn2C(F)(F)F)n1	N	227.4
CC(CB(O)O)n1ncc([PH+](C)COc2cncn2C(F)(F)F)n1	P	219.1
CC(CB(O)O)n1nc(P(C)COc2cncn2C(F)(F)F)c[nH+]1	N	217.5
CC(CB(O)O)n1ncc(P(C)COc2cncn2C(F)(F)F)[nH+]1	N	216.1

CC(CBr)(c1n[nH]c(S(N)(=O)=O)n1)C(N)N:

ion formed	atom	proton affinity (kcal/mol)
CC(CBr)(c1n[nH]c(S(N)(=O)=O)n1)C(N)[NH3+]	N	231.2
CC(CBr)(c1n[nH]c(S(N)(=O)=O)[nH+]1)C(N)N	N	223.6
CC(CBr)(c1n[nH]c(S(N)(=O)=[OH+])n1)C(N)N	O	188.3

CC(CBr)c1nnn[nH]1:

ion formed	atom	proton affinity (kcal/mol)
CC(CBr)c1[nH]nn[nH+]1	N	210.6
CC(CBr)c1n[nH+]n[nH]1	N	209.6
CC(CBr)c1nn[nH+][nH]1	N	195.8